Conformers of Clc1ccccc1O[C@H]1C[C@@H]2N[C@@H]2C1, computed (gas phase, atoms numbered as in the SMILES, hydrogens last, ±0.1 kcal/mol):

{"conformer": "1", "shape": "C6-C7-O8-C9 -3°; C7-O8-C9-C10 168°", "relative_energy_kcal_per_mol": 0.00}
{"conformer": "2", "shape": "C6-C7-O8-C9 105°; C7-O8-C9-C10 158°", "relative_energy_kcal_per_mol": 1.70}
{"conformer": "3", "shape": "C6-C7-O8-C9 3°; C7-O8-C9-C10 75°", "relative_energy_kcal_per_mol": 2.07}
{"conformer": "4", "shape": "C6-C7-O8-C9 64°; C7-O8-C9-C10 67°", "relative_energy_kcal_per_mol": 3.24}
{"conformer": "5", "shape": "C6-C7-O8-C9 3°; C7-O8-C9-C10 74°", "relative_energy_kcal_per_mol": 3.31}